## Reaction energies, calculated (isolated molecules, 298.15 K, from a machine-learned potential, ±0.6 kcal/mol)

reaction: type | ΔH (kcal/mol)
CCCCC(C)N(C)C + ClCl ⇌ CCC(Cl)CC(C)N(C)C + Cl: chlorination of a saturated carbon | -31.0
CCCCC(C)N=[N+]=[N-] + C#C ⇌ CCCCC(C)n1ccnn1: addition of acetylene to the azide | -66.1
CCCCC(C)OC + C ⇌ CCCCC + CCOC: exchange of groups with methane | 5.5
CCCCC(C)ON=O + C ⇌ CC + CCCC(C)ON=O: exchange of groups with methane | 2.7
CCCCC(C)S + C ⇌ CC(C)S + CCCC: exchange of groups with methane | 2.7
CCCCC(C)SC + C ⇌ CCCC + CSC(C)C: exchange of groups with methane | 2.4
CCCCC(C)[N+](=O)[O-] + C ⇌ CCC + CCC(C)[N+](=O)[O-]: exchange of groups with methane | 2.8
COC(=O)C(C)CCF + C ⇌ CCC(=O)OC + CCCF: exchange of groups with methane | 3.9